**Interaction energies, computed (gas phase, molecules kept rigid in the shapes that they have in contact, zero with the same shapes far apart, ±0.4 kJ/mol)**

[Br-] and CNC(C)=O, Br···H:

{"distance_angstrom": 1.88, "energy_kj_per_mol": -66}
{"distance_angstrom": 2.08, "energy_kj_per_mol": -86}
{"distance_angstrom": 2.28, "energy_kj_per_mol": -90}
{"distance_angstrom": 2.48, "energy_kj_per_mol": -88}
{"distance_angstrom": 2.68, "energy_kj_per_mol": -81}
{"distance_angstrom": 2.98, "energy_kj_per_mol": -71}
{"distance_angstrom": 3.28, "energy_kj_per_mol": -61}
{"distance_angstrom": 3.78, "energy_kj_per_mol": -47}
{"distance_angstrom": 4.28, "energy_kj_per_mol": -37}
{"distance_angstrom": 5.28, "energy_kj_per_mol": -25}
{"distance_angstrom": 6.28, "energy_kj_per_mol": -17}
{"distance_angstrom": 8.28, "energy_kj_per_mol": -10}

[Cl-] and F, Cl···H:

{"distance_angstrom": 1.52, "energy_kj_per_mol": -58}
{"distance_angstrom": 1.72, "energy_kj_per_mol": -96}
{"distance_angstrom": 1.92, "energy_kj_per_mol": -104}
{"distance_angstrom": 2.12, "energy_kj_per_mol": -100}
{"distance_angstrom": 2.32, "energy_kj_per_mol": -90}
{"distance_angstrom": 2.62, "energy_kj_per_mol": -75}
{"distance_angstrom": 2.92, "energy_kj_per_mol": -62}
{"distance_angstrom": 3.42, "energy_kj_per_mol": -45}
{"distance_angstrom": 3.92, "energy_kj_per_mol": -34}
{"distance_angstrom": 4.92, "energy_kj_per_mol": -21}
{"distance_angstrom": 5.92, "energy_kj_per_mol": -14}
{"distance_angstrom": 7.92, "energy_kj_per_mol": -8}

Br/C=C/C1CC1 and C=O, Br···C:

{"distance_angstrom": 3.60, "energy_kj_per_mol": -9}
{"distance_angstrom": 3.80, "energy_kj_per_mol": -15}
{"distance_angstrom": 4.00, "energy_kj_per_mol": -16}
{"distance_angstrom": 4.20, "energy_kj_per_mol": -15}
{"distance_angstrom": 4.40, "energy_kj_per_mol": -14}
{"distance_angstrom": 4.70, "energy_kj_per_mol": -11}
{"distance_angstrom": 5.00, "energy_kj_per_mol": -9}
{"distance_angstrom": 5.50, "energy_kj_per_mol": -5}
{"distance_angstrom": 6.00, "energy_kj_per_mol": -3}
{"distance_angstrom": 7.00, "energy_kj_per_mol": -2}
{"distance_angstrom": 8.00, "energy_kj_per_mol": -1}
{"distance_angstrom": 10.00, "energy_kj_per_mol": 0}

OB(O)OCF and O, H···O:

{"distance_angstrom": 1.63, "energy_kj_per_mol": -26}
{"distance_angstrom": 1.83, "energy_kj_per_mol": -38}
{"distance_angstrom": 2.03, "energy_kj_per_mol": -41}
{"distance_angstrom": 2.23, "energy_kj_per_mol": -39}
{"distance_angstrom": 2.43, "energy_kj_per_mol": -36}
{"distance_angstrom": 2.73, "energy_kj_per_mol": -30}
{"distance_angstrom": 3.03, "energy_kj_per_mol": -24}
{"distance_angstrom": 3.53, "energy_kj_per_mol": -16}
{"distance_angstrom": 4.03, "energy_kj_per_mol": -11}
{"distance_angstrom": 5.03, "energy_kj_per_mol": -5}
{"distance_angstrom": 6.03, "energy_kj_per_mol": -3}
{"distance_angstrom": 8.03, "energy_kj_per_mol": -1}

NC1=NCCO1 and Cc1ccccc1, C···C:

{"distance_angstrom": 2.88, "energy_kj_per_mol": -9}
{"distance_angstrom": 3.08, "energy_kj_per_mol": -20}
{"distance_angstrom": 3.28, "energy_kj_per_mol": -22}
{"distance_angstrom": 3.48, "energy_kj_per_mol": -21}
{"distance_angstrom": 3.68, "energy_kj_per_mol": -18}
{"distance_angstrom": 3.98, "energy_kj_per_mol": -14}
{"distance_angstrom": 4.28, "energy_kj_per_mol": -10}
{"distance_angstrom": 4.78, "energy_kj_per_mol": -6}
{"distance_angstrom": 5.28, "energy_kj_per_mol": -4}
{"distance_angstrom": 6.28, "energy_kj_per_mol": -1}
{"distance_angstrom": 7.28, "energy_kj_per_mol": -1}
{"distance_angstrom": 9.28, "energy_kj_per_mol": 0}

OC/C=C/CF and C1CO1, H···O:

{"distance_angstrom": 1.51, "energy_kj_per_mol": -8}
{"distance_angstrom": 1.71, "energy_kj_per_mol": -27}
{"distance_angstrom": 1.91, "energy_kj_per_mol": -31}
{"distance_angstrom": 2.11, "energy_kj_per_mol": -29}
{"distance_angstrom": 2.31, "energy_kj_per_mol": -25}
{"distance_angstrom": 2.61, "energy_kj_per_mol": -18}
{"distance_angstrom": 2.91, "energy_kj_per_mol": -13}
{"distance_angstrom": 3.41, "energy_kj_per_mol": -8}
{"distance_angstrom": 3.91, "energy_kj_per_mol": -5}
{"distance_angstrom": 4.91, "energy_kj_per_mol": -2}
{"distance_angstrom": 5.91, "energy_kj_per_mol": -1}
{"distance_angstrom": 7.91, "energy_kj_per_mol": 0}